# Deprotonation enthalpies (calculated, isolated molecules, 298.15 K, from a machine-learned potential, ±2 kJ/mol)

## O=C(CC(F)(F)F)NO

{"ion_formed": "O=C(CC(F)(F)F)[N-]O", "atom": "N", "deprotonation_enthalpy_kj_per_mol": 1395}
{"ion_formed": "O=C(CC(F)(F)F)N[O-]", "atom": "O", "deprotonation_enthalpy_kj_per_mol": 1442}
{"ion_formed": "O=C([CH-]C(F)(F)F)NO", "atom": "C", "deprotonation_enthalpy_kj_per_mol": 1447}

## CC(O)CCC(F)(F)F

{"ion_formed": "CC([O-])CCC(F)(F)F", "atom": "O", "deprotonation_enthalpy_kj_per_mol": 1529}

## O=[N+]([O-])COO

{"ion_formed": "O=[N+]([O-])CO[O-]", "atom": "O", "deprotonation_enthalpy_kj_per_mol": 1480}

## CN(c1ccnc2c(O)cccc12)C1CCCN1

{"ion_formed": "CN(c1ccnc2c([O-])cccc12)C1CCCN1", "atom": "O", "deprotonation_enthalpy_kj_per_mol": 1475}